**Computed reaction thermochemistry (gas phase, 298.15 K, ±2 kJ/mol)**

| reaction | type | ΔH (kJ/mol) | Gibbs energy of reaction (kJ/mol) |
| --- | --- | --- | --- |
| O=C(NCBr)OCF + Cl (hydrogen chloride) -> O=C(NCCl)OCF + Br (hydrogen bromide) | exchange of bromine for chlorine | 8 | 8 |
| O=C(NCBr)OCF + ClCl (chlorine) -> O=C(NCBr)OC(F)Cl + Cl (hydrogen chloride) | chlorination of a saturated carbon | -112 | -108 |
| O=C(NCBr)OCF + ClCl (chlorine) -> O=C(NC(Cl)Br)OCF + Cl (hydrogen chloride) | chlorination of a saturated carbon | -102 | -99 |
| O=C(NCBr)OCF + O (water) -> O=C(O)NCBr + OCF | hydrolysis of the C(=O)-O bond | 0 | -6 |
| O=C(NCBr)OCF + N (ammonia) -> NCNC(=O)OCF + Br (hydrogen bromide) | exchange of bromine for amino | 5 | 6 |
| O=C(NCBr)OCF + O (water) -> NCBr + O=C(O)OCF | hydrolysis of the C(=O)-N bond | 21 | 16 |